Conformers, calculated (isolated molecules, atoms numbered as in the SMILES, hydrogens last, ±0.4 kJ/mol)

**CO[C@H]1CCC[C@@H](CO)N1**

conformer: shape | ΔE (kJ/mol)
1: C1-O2-C3-C4 166°; C6-C7-C8-O9 -179°; C7-C8-O9-H24 -38°; O2 on C3 equatorial; C8 on C7 equatorial; hydrogen bond O9-H···N10 2.22 Å | 0.0
2: C1-O2-C3-C4 -54°; C6-C7-C8-O9 63°; C7-C8-O9-H24 40°; O2 on C3 equatorial; C8 on C7 equatorial; hydrogen bond O9-H···N10 2.26 Å | 7.2
3: C1-O2-C3-C4 167°; C6-C7-C8-O9 65°; C7-C8-O9-H24 -76°; O2 on C3 equatorial; C8 on C7 equatorial | 9.7
4: C1-O2-C3-C4 168°; C6-C7-C8-O9 -60°; C7-C8-O9-H24 71°; O2 on C3 equatorial; C8 on C7 equatorial | 12.1
5: C1-O2-C3-C4 79°; C6-C7-C8-O9 -177°; C7-C8-O9-H24 -167°; O2 on C3 equatorial; C8 on C7 equatorial | 12.7

**CN(C)[C@H](NC(=O)c1ccccc1)C1CC1**

1: C1-N2-C4-N5 -64°; N2-C4-N5-C6 102°; C4-N5-C6-O7 7°; N5-C6-C8-C9 -23°; N2-C4-C14-C15 172° | 0.0
2: C1-N2-C4-N5 -64°; N2-C4-N5-C6 102°; C4-N5-C6-O7 -3°; N5-C6-C8-C9 24°; N2-C4-C14-C15 -78° | 0.2
3: C1-N2-C4-N5 63°; N2-C4-N5-C6 100°; C4-N5-C6-O7 -4°; N5-C6-C8-C9 154°; N2-C4-C14-C15 -76° | 1.3
4: C1-N2-C4-N5 62°; N2-C4-N5-C6 103°; C4-N5-C6-O7 7°; N5-C6-C8-C9 -178°; N2-C4-C14-C15 101° | 1.5

**CCOc1cn[nH]c1**

1: C1-C2-O3-C4 179°; C2-O3-C4-C5 -179° | 0.0
2: C1-C2-O3-C4 180°; C2-O3-C4-C5 0° | 1.5
3: C1-C2-O3-C4 -78°; C2-O3-C4-C5 178° | 5.2
4: C1-C2-O3-C4 -77°; C2-O3-C4-C5 -5° | 5.4

**CC(=O)C[N@]1C[C@H]1C(F)F**

1: C1-C2-C4-N5 28°; C2-C4-N5-C6 156°; C6-C7-C8-F9 -90° | 0.0
2: C1-C2-C4-N5 -32°; C2-C4-N5-C6 -92°; C6-C7-C8-F9 -89° | 1.8
3: C1-C2-C4-N5 -38°; C2-C4-N5-C6 -89°; C6-C7-C8-F9 -88° | 1.9
4: C1-C2-C4-N5 71°; C2-C4-N5-C6 153°; C6-C7-C8-F9 20° | 6.6